## Isomers (calculated, isolated molecules, 298.15 K)

### C11H12OS (±1 kJ/mol)

isomer,relative enthalpy (kJ/mol)
CC#C[C@@H](c1ccccc1)[S@](C)=O,0
CC#C[C@@H](c1ccccc1)[S@@](C)=O,4

### C11H10ClNO (±1 kJ/mol)

isomer,relative enthalpy (kJ/mol)
N#Cc1ccc([C@@H](O)/C=C/CCl)cc1,0
N#Cc1ccc([C@@H](O)/C=C\CCl)cc1,6

### C8H12ClN (±1.9 kJ/mol)

isomer,relative enthalpy (kJ/mol)
CC(C)(C)c1cc(Cl)c[nH]1,2
C=C[C@@H](N/C=C\Cl)C(=C)C,172
N#CC[C@@H]1CC[C@@H](CCl)C1,0

### C9H15NO2 (±0.9 kJ/mol)

isomer,relative enthalpy (kJ/mol)
CC(=O)N[C@@H]1CCC(=O)[C@@H](C)C1,4
CC(=O)N[C@@H]1CCC(=O)[C@H](C)C1,0

### C18H23NO2 (±1.3 kJ/mol)

isomer,relative enthalpy (kJ/mol)
O=C(Oc1cccc2c1CCC2)N1C[C@@H]2CCCC[C@H]2C1,0
O=C(Oc1cccc2c1CCC2)N1C[C@H]2CCCC[C@H]2C1,0

### C12H11NO2S2 (±3 kJ/mol)

isomer,relative enthalpy (kJ/mol)
CS(=O)(=O)c1cc(-c2ccccc2)cc(S)n1,0
O=[N+]([O-])c1ccc(CSCc2cccs2)cc1,241

### C9H18NOPS (±1 kJ/mol)

isomer,relative enthalpy (kJ/mol)
C=CN1CC[C@@H]([P@@](C)CO)[C@H](S)C1,2
C=CN1CC[C@@H]([P@](C)CO)[C@H](S)C1,8
C=CN1CC[C@@H]([P@@](C)CO)[C@@H](S)C1,2
C=CN1CC[C@@H]([P@](C)CO)[C@@H](S)C1,0

### C2H6BF3O3Si (±1.9 kJ/mol)

isomer,relative enthalpy (kJ/mol)
OB(O)[SiH2]COC(F)(F)F,229
OB(O)C[SiH2]OC(F)(F)F,0